Distorted molecules, calculated positions (Å), relaxed positions (Å), forces (eV/Å, ±0.009) and work on the way back, half of force times distance (eV). Atoms in the order of the SMILES, hydrogens last

# CC(=O)[C@@H](CC=O)COc1ccccc1

atom  x (Å)   y (Å)   z (Å)   x0 (Å)  y0 (Å)  z0 (Å)  Fx (eV/Å)  Fy (eV/Å)  Fz (eV/Å)  work (eV)
C1    -0.200  2.287   -2.273  -0.074  2.129   -2.211  14.643     -17.833    0.666      2.352
C2    -0.717  0.747   -1.888  -0.666  0.758   -2.102  4.379      2.615      -13.233    1.542
O3    -0.605  0.059   -3.026  -0.478  -0.114  -2.922  -0.641     0.927      5.561      0.168
C4    -1.343  0.417   -0.750  -1.527  0.456   -0.873  -8.361     0.982      4.560      0.508
C5    -2.749  -0.253  -1.255  -2.790  -0.274  -1.296  -0.096     -4.345     2.046      0.006
C6    -3.591  0.480   -2.284  -3.677  0.569   -2.167  -0.255     1.349      3.271      0.262
O7    -3.308  1.643   -2.453  -3.406  1.697   -2.505  0.059      0.298      -1.204     0.036
C8    -0.710  -0.572  0.214   -0.725  -0.420  0.072   5.035      5.734      -6.552     0.863
O9    0.414   0.225   0.569   0.411   0.326   0.477   1.871      -0.356     1.642      -0.096
C10   1.392   -0.277  1.467   1.309   -0.297  1.294   -4.495     -1.351     -2.392     0.407
C11   2.355   0.531   1.886   2.420   0.464   1.658   -3.301     4.181      -5.165     0.341
C12   3.353   -0.041  2.412   3.388   -0.081  2.485   7.023      -3.405     7.345      0.459
C13   3.283   -1.317  2.992   3.259   -1.386  2.960   -12.178    4.401      -7.464     0.114
C14   2.048   -2.198  2.588   2.150   -2.133  2.596   11.876     -4.050     9.094      0.510
C15   1.278   -1.644  1.835   1.167   -1.599  1.763   -11.096    3.417      -6.446     0.925
H16   -0.789  2.848   -2.232  -0.885  2.854   -2.275  -15.511    14.855     0.833      0.771
H17   0.503   2.239   -3.073  0.562   2.194   -3.088  -0.690     -0.178     -1.315     -0.006
H18   0.507   2.320   -1.522  0.498   2.343   -1.307  1.314      1.260      2.391      0.266
H19   -1.820  1.476   -0.342  -1.781  1.387   -0.367  1.874      -2.545     -0.090     0.151
H20   -3.447  -0.883  -0.277  -3.378  -0.600  -0.433  1.661      2.661      -2.573     0.635
H21   -2.405  -1.230  -1.649  -2.536  -1.175  -1.862  -0.183     0.403      -0.504     0.077
H22   -4.637  0.170   -2.471  -4.617  0.096   -2.498  0.535      -0.718     -0.611     0.040
H23   -0.468  -1.300  -0.463  -0.415  -1.331  -0.447  0.831      -2.822     -0.798     0.059
H24   -1.278  -0.716  0.928   -1.325  -0.692  0.945   -5.316     -2.085     6.849      0.158
H25   2.626   1.434   1.342   2.504   1.473   1.282   -1.133     0.440      0.405      0.066
H26   4.154   0.647   2.796   4.246   0.514   2.762   -0.178     -1.066     -0.783     0.076
H27   3.970   -1.737  3.339   4.015   -1.809  3.604   10.362     -6.022     5.720      1.208
H28   2.140   -3.256  3.069   2.038   -3.146  2.957   -0.906     2.018      -1.299     0.230
H29   0.197   -2.173  1.621   0.314   -2.202  1.492   2.878      1.236      0.047      0.147

Sum of the work: 12.275 eV. Energy above the relaxed shape: 11.593 eV

# CC(=O)OCC(=O)C(O)O

atom  x (Å)   y (Å)   z (Å)   x0 (Å)  y0 (Å)  z0 (Å)  Fx (eV/Å)  Fy (eV/Å)  Fz (eV/Å)  work (eV)
C1    0.799   -2.229  -1.715  0.703   -2.354  -1.838  -5.116     -3.577     -4.749     0.761
C2    0.104   -1.488  -0.779  0.126   -1.382  -0.861  -2.082     6.330      -0.991     0.353
O3    0.156   -1.447  0.394   0.205   -1.459  0.341   0.013      -1.096     2.517      -0.060
O4    -0.552  -0.358  -1.447  -0.503  -0.368  -1.484  0.542      -3.230     -0.948     0.047
C5    -1.156  0.610   -0.623  -1.033  0.604   -0.590  6.687      -0.024     -1.416     0.388
C6    0.091   1.172   0.200   0.067   1.240   0.237   -7.839     1.306      2.154      0.178
O7    1.128   1.433   -0.198  1.188   1.382   -0.188  5.286      0.349      -2.558     0.137
C8    -0.424  1.610   1.628   -0.282  1.646   1.673   11.064     0.981      -4.231     0.708
O9    -0.881  0.645   2.224   -0.799  0.535   2.348   -0.678     -10.178    4.351      0.802
O10   0.880   2.066   2.251   0.834   2.198   2.277   -1.032     0.453      0.487      0.060
H11   1.524   -1.920  -2.293  1.506   -1.863  -2.384  3.775      3.070      -2.211     0.154
H12   0.079   -2.646  -2.687  -0.054  -2.656  -2.558  1.146      1.644      2.653      0.087
H13   1.076   -3.148  -1.478  1.091   -3.215  -1.305  1.344      -3.848     2.343      0.342
H14   -1.744  0.167   0.025   -1.781  0.161   0.062   -3.588     -1.548     2.872      0.124
H15   -1.463  1.337   -1.302  -1.492  1.365   -1.218  -1.133     1.296      -0.608     0.009
H16   -1.138  2.244   1.595   -1.087  2.384   1.678   -4.066     5.680      -0.370     0.279
H17   -0.192  -0.168  2.099   -0.274  -0.242  2.122   -2.639     2.476      0.736      0.025
H18   1.689   2.024   1.688   1.584   2.024   1.692   -1.680     -0.085     -0.030     0.088

Sum of the work: 4.482 eV. Energy above the relaxed shape: 4.528 eV